**Electron affinities of radicals, computed (gas phase, 298.15 K, ±2 kJ/mol)**

radical: anion | electron affinity (kJ/mol)
N=C(CC1CCC1)O[CH]C(=O)O: N=C(CC1CCC1)O[CH-]C(=O)O | 188
N=C(CC1CCC1)OCC([O])=O: N=C(CC1CCC1)OCC(=O)[O-] | 353